Electron affinities of radicals (calculated, isolated molecules, 298.15 K, ±2 kJ/mol)

radical: anion | electron affinity (kJ/mol)
[CH2]C(=O)N1CCC(N(C)C)CC1=O: [CH2-]C(=O)N1CCC(N(C)C)CC1=O | 190.5
CC(=O)N1CCC(N(C)C)[CH]C1=O: CC(=O)N1CCC(N(C)C)[CH-]C1=O | 214.4